Geometry and vibrations, computed (isolated molecules, Å, at the energy minimum):

N#CC/C=N\C(=O)CCC#N, C7H7N3O

18
N#CC/C=N\C(=O)CCC#N
H 1.440 0.135 -0.565
H 2.090 -1.448 -0.191
C -0.785 -0.740 0.610
C -1.728 0.443 0.620
H -1.952 2.331 1.657
N -0.784 -1.459 -0.592
O -0.154 -1.085 1.581
N 1.068 2.385 0.720
C 0.268 -1.535 -1.296
H -1.111 1.085 2.587
C 1.589 -0.868 -0.969
H -1.833 0.841 -0.388
C 2.451 -0.799 -2.146
C 0.051 2.036 1.144
H 0.231 -2.142 -2.196
H -2.709 0.078 0.929
C -1.239 1.512 1.594
N 3.105 -0.769 -3.098

Harmonic vibrations (cm^-1): 19, 41, 65, 89, 114, 173, 188, 242, 298, 347, 364, 440, 468, 527, 592, 642, 659, 767, 844, 852, 966, 976, 1002, 1018, 1049, 1061, 1160, 1217, 1241, 1254, 1325, 1361, 1390, 1428, 1448, 1471, 1474, 1722, 1765, 2297, 2306, 3057, 3066, 3085, 3101, 3118, 3139, 3141
Zero-point energy: 83.4 kcal/mol
Entropy at 298.15 K (vibrations below 60 cm^-1 counted as 60): 445.6 J/(mol K)
Rotational constants (GHz): 1.680, 0.714, 0.562

N#CC/C=N\C(=O)COC(F)(F)F, C6H5F3N2O2

18
N#CC/C=N\C(=O)COC(F)(F)F
H -0.370 -0.956 2.874
O -1.261 -2.055 -0.087
C 0.072 -0.317 2.106
F 1.866 0.058 -2.664
O -0.168 0.707 -2.036
H -0.057 -1.369 -2.230
H -1.457 1.281 1.991
F 1.522 2.035 -1.884
N 1.734 1.346 3.254
C -1.150 -0.911 -0.457
H 0.597 -0.964 1.408
N -1.551 0.193 0.299
C -0.734 -0.593 -1.881
F 1.467 0.320 -0.575
C 1.149 0.778 -1.799
C 1.013 0.598 2.748
H -1.629 -0.598 -2.499
C -1.044 0.446 1.432

Harmonic vibrations (cm^-1): 19, 36, 51, 80, 92, 140, 167, 199, 269, 328, 351, 386, 440, 450, 510, 522, 595, 628, 661, 676, 713, 783, 851, 872, 966, 1002, 1042, 1074, 1116, 1178, 1217, 1240, 1268, 1317, 1323, 1335, 1394, 1428, 1452, 1487, 1732, 1764, 2304, 3062, 3093, 3132, 3144, 3155
Zero-point energy: 73.0 kcal/mol
Entropy at 298.15 K (vibrations below 60 cm^-1 counted as 60): 470.2 J/(mol K)
Rotational constants (GHz): 1.006, 0.641, 0.458

N#CC/C=N\C(=O)Cc1ccco1, C9H8N2O2

21
N#CC/C=N\C(=O)Cc1ccco1
C 0.533 -0.389 1.340
H 0.192 -0.711 -2.121
C -1.584 -0.955 1.225
C 1.907 -0.329 0.783
H 0.441 0.632 3.250
H -2.206 -0.090 3.113
O 2.669 -0.162 -1.490
H -2.424 -1.399 0.726
N -2.916 -0.218 -1.919
C -0.051 0.082 2.468
C -1.792 -0.044 -2.122
H 2.375 -1.311 0.733
H -0.444 2.293 -1.652
C 1.944 0.251 -0.618
O -0.393 -1.029 0.564
C -1.433 -0.292 2.395
C 0.124 1.373 -1.548
H -0.223 0.412 -3.414
N 1.133 1.387 -0.784
H 2.515 0.309 1.425
C -0.368 0.191 -2.355

Harmonic vibrations (cm^-1): 36, 56, 60, 82, 98, 151, 166, 245, 305, 352, 360, 406, 464, 526, 608, 631, 640, 683, 754, 778, 794, 831, 865, 883, 898, 928, 958, 971, 995, 1031, 1068, 1100, 1168, 1178, 1225, 1242, 1244, 1288, 1319, 1323, 1420, 1425, 1454, 1455, 1553, 1652, 1732, 1767, 2301, 3063, 3068, 3122, 3127, 3141, 3260, 3272, 3296
Zero-point energy: 98.4 kcal/mol
Entropy at 298.15 K (vibrations below 60 cm^-1 counted as 60): 459.6 J/(mol K)
Rotational constants (GHz): 0.939, 0.883, 0.523

N#CCCC(=O)/N=C/CCO, C7H10N2O2

21
N#CCCC(=O)/N=C/CCO
H 2.042 -2.873 -1.120
C 3.759 -1.710 -1.369
N -0.604 0.007 0.061
H -1.022 -0.449 2.021
H 2.742 -2.271 0.363
C -2.232 1.279 1.327
H -1.872 1.960 2.103
C 0.285 -1.098 0.035
H -3.296 2.793 0.247
C -2.527 2.049 0.052
C 2.511 -2.003 -0.666
O 0.019 -2.174 0.515
C 1.564 -0.810 -0.705
H -0.764 2.081 -0.690
O -1.397 2.753 -0.420
H -2.906 1.364 -0.711
H 1.306 -0.544 -1.731
H 2.024 0.079 -0.271
C -1.224 0.194 1.161
H -3.147 0.825 1.721
N 4.739 -1.452 -1.925

Harmonic vibrations (cm^-1): 34, 55, 65, 76, 129, 156, 157, 207, 246, 278, 360, 365, 424, 517, 524, 569, 596, 725, 785, 828, 892, 900, 960, 990, 1007, 1046, 1074, 1089, 1109, 1167, 1196, 1223, 1261, 1312, 1318, 1388, 1399, 1407, 1420, 1435, 1451, 1466, 1481, 1512, 1691, 1769, 2301, 3028, 3030, 3058, 3067, 3070, 3083, 3099, 3112, 3131, 3800
Zero-point energy: 105.6 kcal/mol
Entropy at 298.15 K (vibrations below 60 cm^-1 counted as 60): 460.6 J/(mol K)
Rotational constants (GHz): 2.350, 0.426, 0.371

N#CCCC(=O)/N=C\CCO, C7H10N2O2

21
N#CCCC(=O)/N=C\CCO
H 0.839 -0.156 -1.789
N 2.061 1.448 -1.031
H 0.464 2.956 1.239
C 0.471 -1.991 -1.271
C -0.650 0.528 1.367
O 0.090 -0.759 -1.851
H -0.246 -2.733 -1.624
H -1.305 1.203 -0.555
C -1.026 1.637 0.404
C 0.118 2.637 0.258
H 0.817 -2.879 0.652
C 1.236 2.012 -0.449
H -1.619 -2.545 0.684
H -0.200 3.512 -0.305
C -0.936 -1.700 0.758
C 0.456 -1.927 0.256
H -1.905 2.140 0.809
H 1.129 -1.142 0.600
N -1.425 -0.622 1.218
O 0.172 0.675 2.242
H 1.461 -2.296 -1.611

Harmonic vibrations (cm^-1): 43, 60, 85, 113, 138, 164, 201, 213, 277, 329, 367, 435, 481, 502, 514, 598, 639, 658, 788, 852, 861, 894, 961, 979, 1013, 1018, 1054, 1101, 1103, 1164, 1210, 1228, 1254, 1258, 1353, 1358, 1392, 1408, 1427, 1436, 1469, 1470, 1488, 1515, 1730, 1757, 2295, 3040, 3051, 3066, 3083, 3092, 3101, 3121, 3121, 3137, 3771
Zero-point energy: 106.1 kcal/mol
Entropy at 298.15 K (vibrations below 60 cm^-1 counted as 60): 444.1 J/(mol K)
Rotational constants (GHz): 1.355, 1.026, 0.715

N#CCCC(=O)/N=C/F, C5H5FN2O

14
N#CCCC(=O)/N=C/F
C -1.507 -0.956 -0.648
H 0.369 -0.962 -1.720
C 0.004 -0.763 -0.712
O -0.368 1.580 -0.370
N -2.324 -0.849 1.837
C 2.097 1.436 0.898
C 0.401 0.651 -0.370
H -1.781 -1.926 -1.059
F 3.366 1.669 1.174
C -1.988 -0.888 0.732
N 1.788 0.796 -0.132
H 1.426 1.847 1.646
H -2.008 -0.183 -1.226
H 0.526 -1.453 -0.050

Harmonic vibrations (cm^-1): 29, 71, 90, 182, 191, 218, 287, 359, 379, 535, 565, 605, 685, 846, 874, 978, 993, 1015, 1063, 1138, 1204, 1246, 1267, 1368, 1378, 1413, 1465, 1472, 1732, 1781, 2300, 3064, 3082, 3113, 3134, 3163
Zero-point energy: 61.9 kcal/mol
Entropy at 298.15 K (vibrations below 60 cm^-1 counted as 60): 398.1 J/(mol K)
Rotational constants (GHz): 3.326, 0.803, 0.744